**Calculated bond strengths (gas phase, 298.15 K, machine-learned potential, ±0.02 eV)**

C#Cc1ccncc1Br:

| bond | radicals formed | bond dissociation enthalpy (eV) |
| --- | --- | --- |
| C-C | [C]#C + Brc1[c]ccnc1 | 6.027 |
| C-H | [C]#Cc1ccncc1Br + hydrogen atom ([H]) | 5.817 |
| C-H | C#Cc1[c]cncc1Br + hydrogen atom ([H]) | 4.955 |
| C-H | C#Cc1ccn[c]c1Br + hydrogen atom ([H]) | 4.711 |
| C-H | C#Cc1c[c]ncc1Br + hydrogen atom ([H]) | 4.703 |
| C-Br | C#Cc1[c]cncc1 + bromine atom ([Br]) | 3.563 |

C#Cc1ccncc1C(=O)OC:

| bond | radicals formed | bond dissociation enthalpy (eV) |
| --- | --- | --- |
| C-C | [C]#C + COC(=O)c1[c]ccnc1 | 5.902 |
| C-H | [C]#Cc1ccncc1C(=O)OC + hydrogen atom ([H]) | 5.759 |
| C-H | C#Cc1[c]cncc1C(=O)OC + hydrogen atom ([H]) | 4.978 |
| C-H | C#Cc1ccn[c]c1C(=O)OC + hydrogen atom ([H]) | 4.691 |
| C-H | C#Cc1c[c]ncc1C(=O)OC + hydrogen atom ([H]) | 4.681 |
| C-C | C#Cc1[c]cncc1 + CO[C]=O | 4.562 |
| C-H | C#Cc1ccncc1C(=O)O[CH2] + hydrogen atom ([H]) | 4.307 |
| C-O | C#Cc1ccncc1[C]=O + methoxy radical (C[O]) | 4.285 |
| C-O | C#Cc1ccncc1C([O])=O + methyl radical ([CH3]) | 3.768 |

C#Cc1ccncc1C(C)(C)C:

| bond | radicals formed | bond dissociation enthalpy (eV) |
| --- | --- | --- |
| C-C | [C]#C + CC(C)(C)c1[c]ccnc1 | 5.879 |
| C-H | [C]#Cc1ccncc1C(C)(C)C + hydrogen atom ([H]) | 5.721 |
| C-H | C#Cc1[c]cncc1C(C)(C)C + hydrogen atom ([H]) | 4.937 |
| C-H | C#Cc1c[c]ncc1C(C)(C)C + hydrogen atom ([H]) | 4.672 |
| C-H | C#Cc1ccn[c]c1C(C)(C)C + hydrogen atom ([H]) | 4.574 |
| C-H | C#Cc1ccncc1C([CH2])(C)C + hydrogen atom ([H]) | 4.436 |
| C-C | C#Cc1[c]cncc1 + tert-butyl radical (C[C](C)C) | 4.279 |
| C-C | C#Cc1ccncc1[C](C)C + methyl radical ([CH3]) | 3.308 |